Computed positions (Å), relaxed positions (Å), forces (eV/Å, ±0.009) and work on the way back, half of force times distance (eV), a distorted molecule. Atoms in the order of the SMILES, hydrogens last

# CC#C[C@@H](OC(F)(F)F)c1ccccc1

atom x y z x0 y0 z0 Fx Fy Fz work
C1 1.175 0.982 -3.909 1.175 0.982 -3.909 0.017 -0.017 -0.019 0.000
C2 0.436 0.588 -2.715 0.436 0.588 -2.715 6.570 3.507 -10.529 0.000
C3 -0.130 0.285 -1.811 -0.179 0.259 -1.732 -7.877 -4.198 12.683 0.749
C4 -0.895 -0.100 -0.513 -0.895 -0.100 -0.513 1.013 0.418 -1.663 0.000
O5 -1.274 -1.498 -0.646 -1.274 -1.498 -0.646 0.160 0.222 -0.095 0.000
C6 -2.445 -1.823 -0.084 -2.445 -1.823 -0.084 -0.018 0.027 -0.031 0.000
F7 -2.504 -1.523 1.218 -2.504 -1.523 1.218 0.001 -0.003 -0.011 0.000
F8 -3.479 -1.194 -0.661 -3.479 -1.194 -0.661 0.009 -0.008 0.013 0.000
F9 -2.623 -3.123 -0.223 -2.623 -3.123 -0.223 0.007 0.016 0.002 0.000
C10 -0.050 0.107 0.721 -0.050 0.107 0.721 0.035 -0.034 -0.217 0.000
C11 -0.420 1.050 1.671 -0.420 1.050 1.671 -0.014 0.028 0.009 0.000
C12 0.368 1.253 2.800 0.368 1.253 2.800 -0.013 0.007 0.012 0.000
C13 1.523 0.504 2.982 1.523 0.504 2.982 -0.011 -0.006 -0.023 0.000
C14 1.892 -0.447 2.033 1.892 -0.447 2.033 -0.035 0.006 -0.024 0.000
C15 1.111 -0.642 0.902 1.111 -0.642 0.902 0.017 0.009 0.040 0.000
H16 2.245 0.998 -3.712 2.245 0.998 -3.712 -0.023 0.009 -0.014 0.000
H17 0.869 1.973 -4.236 0.869 1.973 -4.236 0.016 -0.004 -0.009 0.000
H18 0.987 0.281 -4.721 0.987 0.281 -4.721 0.010 0.022 0.010 0.000
H19 -1.803 0.499 -0.438 -1.803 0.499 -0.438 0.090 0.021 -0.143 0.000
H20 -1.327 1.624 1.533 -1.327 1.624 1.533 0.001 0.000 0.001 0.000
H21 0.076 1.989 3.535 0.076 1.989 3.535 0.004 -0.014 -0.014 0.000
H22 2.133 0.656 3.860 2.133 0.656 3.860 0.012 0.002 0.017 0.000
H23 2.789 -1.033 2.174 2.789 -1.033 2.174 0.022 -0.011 0.006 0.000
H24 1.393 -1.377 0.160 1.393 -1.377 0.160 0.006 0.001 -0.006 0.000

Sum of the work: 0.749 eV. Energy above the relaxed shape: 0.701 eV